# Calculated enthalpies of isomers of C14H10N4O2 (isolated molecules, 298.15 K, ±4 kJ/mol)

isomer,ΔH relative to the lowest isomer listed (kJ/mol)
N#Cc1cc([N+](=O)[O-])ccc1/C=N/c1ccc(N)cc1,271.0
NC#Cc1ccc(NC(=O)c2ccc3n[nH]cc3c2)o1,202.1
C#C[C@@H]1Cc2[nH]c(C=O)nc2[C@H]1C(=O)c1cncnc1,200.2
O=C(O)c1nccc2[nH]nc(/C=N/c3ccccc3)c12,0.0